**Computed enthalpies of homolysis (isolated molecules, 298.15 K, some bonds left out, machine-learned potential, ±1.9 kJ/mol)**

**CNC(=O)CN**

| bond | radicals formed | enthalpy of homolysis (kJ/mol) |
| --- | --- | --- |
| N-H | C[N]C(=O)CN + hydrogen atom, [H] | 453 |
| N-H | CNC(=O)C[NH] + hydrogen atom, [H] | 416 |
| C-N | C[NH] + NC[C]=O | 408 |
| C-N | methyl radical, [CH3] + [NH]C(=O)CN | 402 |
| C-H | [CH2]NC(=O)CN + hydrogen atom, [H] | 390 |
| C-N | [CH2]C(=O)NC + amino radical, [NH2] | 352 |
| C-H | CNC(=O)[CH]N + hydrogen atom, [H] | 349 |
| C-C | CN[C]=O + [CH2]N | 345 |

**CNC(=O)COC**

| bond | radicals formed | enthalpy of homolysis (kJ/mol) |
| --- | --- | --- |
| N-H | C[N]C(=O)COC + hydrogen atom, [H] | 462 |
| C-N | C[NH] + COC[C]=O | 414 |
| C-N | methyl radical, [CH3] + COCC([NH])=O | 411 |
| C-H | [CH2]OCC(=O)NC + hydrogen atom, [H] | 406 |
| C-H | [CH2]NC(=O)COC + hydrogen atom, [H] | 391 |
| C-H | CNC(=O)[CH]OC + hydrogen atom, [H] | 375 |
| C-C | CN[C]=O + [CH2]OC | 357 |
| C-O | CNC(=O)C[O] + methyl radical, [CH3] | 349 |
| C-O | [CH2]C(=O)NC + methoxy radical, C[O] | 348 |

**CNC(=O)COC(C)=O**

| bond | radicals formed | enthalpy of homolysis (kJ/mol) |
| --- | --- | --- |
| N-H | C[N]C(=O)COC(C)=O + hydrogen atom, [H] | 450 |
| C-H | [CH2]C(=O)OCC(=O)NC + hydrogen atom, [H] | 413 |
| C-N | C[NH] + CC(=O)OC[C]=O | 410 |
| C-O | CNC(=O)C[O] + acetyl radical, C[C]=O | 409 |
| C-N | methyl radical, [CH3] + CC(=O)OCC([NH])=O | 402 |
| C-C | CNC(=O)CO[C]=O + methyl radical, [CH3] | 396 |
| C-H | [CH2]NC(=O)COC(C)=O + hydrogen atom, [H] | 392 |
| C-H | CNC(=O)[CH]OC(C)=O + hydrogen atom, [H] | 390 |
| C-C | CN[C]=O + [CH2]OC(C)=O | 361 |
| C-O | [CH2]C(=O)NC + CC([O])=O | 353 |

**CNC(=O)CON=O**

| bond | radicals formed | enthalpy of homolysis (kJ/mol) |
| --- | --- | --- |
| N-H | C[N]C(=O)CON=O + hydrogen atom, [H] | 459 |
| C-N | C[NH] + O=[C]CON=O | 417 |
| C-N | methyl radical, [CH3] + [NH]C(=O)CON=O | 411 |
| C-H | [CH2]NC(=O)CON=O + hydrogen atom, [H] | 393 |
| C-C | CN[C]=O + [CH2]ON=O | 357 |
| C-O | [CH2]C(=O)NC + [O]N=O | 235 |
| N-O | CNC(=O)C[O] + [N]=O | 167 |

**CNC(=O)COOC**

| bond | radicals formed | enthalpy of homolysis (kJ/mol) |
| --- | --- | --- |
| N-H | C[N]C(=O)COOC + hydrogen atom, [H] | 460 |
| C-N | C[NH] + COOC[C]=O | 414 |
| C-N | methyl radical, [CH3] + COOCC([NH])=O | 411 |
| C-H | [CH2]NC(=O)COOC + hydrogen atom, [H] | 392 |
| C-O | CNC(=O)CO[O] + methyl radical, [CH3] | 290 |
| C-O | [CH2]C(=O)NC + CO[O] | 276 |
| O-O | CNC(=O)C[O] + methoxy radical, C[O] | 159 |

**CNC(=O)CO[N+](=O)[O-]**

| bond | radicals formed | enthalpy of homolysis (kJ/mol) |
| --- | --- | --- |
| N-H | C[N]C(=O)CO[N+](=O)[O-] + hydrogen atom, [H] | 455 |
| C-N | C[NH] + O=[C]CO[N+](=O)[O-] | 415 |
| C-N | methyl radical, [CH3] + [NH]C(=O)CO[N+](=O)[O-] | 406 |
| C-H | [CH2]NC(=O)CO[N+](=O)[O-] + hydrogen atom, [H] | 395 |
| C-C | CN[C]=O + [CH2]O[N+](=O)[O-] | 362 |
| C-O | [CH2]C(=O)NC + [O][N+](=O)[O-] | 326 |
| N-O | CNC(=O)C[O] + O=[N+][O-] | 162 |